Heats of reaction (calculated, gas phase, 298.15 K, ±0.4 to 1 kcal/mol):

{"reaction": "OCPCB(O)O + ClCl (chlorine) → OB(O)CPC(O)Cl + Cl (hydrogen chloride)", "type": "chlorination of a saturated carbon", "delta_h_kcal_per_mol": -31.8}
{"reaction": "OCPCB(O)O + ClCl (chlorine) → OCPC(Cl)B(O)O + Cl (hydrogen chloride)", "type": "chlorination of a saturated carbon", "delta_h_kcal_per_mol": -26.5}
{"reaction": "OCPCB(O)O → O=CPCB(O)O + [H][H] (hydrogen)", "type": "loss of hydrogen from the alcohol", "delta_h_kcal_per_mol": 15.4}
{"reaction": "CSC1CCC(=O)O1 + OO (hydrogen peroxide) → CS(=O)C1CCC(=O)O1 + O (water)", "type": "oxidation of the sulfur atom with hydrogen peroxide", "delta_h_kcal_per_mol": -50.7}
{"reaction": "CSC1CCC(=O)O1 + ClCl (chlorine) → CSC1OC(=O)CC1Cl + Cl (hydrogen chloride)", "type": "chlorination of a saturated carbon", "delta_h_kcal_per_mol": -28.0}
{"reaction": "CSC1CCC(=O)O1 + ClCl (chlorine) → CSC1CC(Cl)C(=O)O1 + Cl (hydrogen chloride)", "type": "chlorination of a saturated carbon", "delta_h_kcal_per_mol": -24.9}
{"reaction": "COCC(=O)Br + C (methane) → CC(=O)Br + COC (dimethyl ether)", "type": "exchange of groups with methane", "delta_h_kcal_per_mol": 2.8}
{"reaction": "COCC(=O)Br + C (methane) → CCOC + O=CBr", "type": "exchange of groups with methane", "delta_h_kcal_per_mol": 8.6}
{"reaction": "COCC(=O)Br + ClCl (chlorine) → O=C(Br)COCCl + Cl (hydrogen chloride)", "type": "chlorination of a saturated carbon", "delta_h_kcal_per_mol": -31.2}
{"reaction": "COCC(=O)Br + ClCl (chlorine) → COC(Cl)C(=O)Br + Cl (hydrogen chloride)", "type": "chlorination of a saturated carbon", "delta_h_kcal_per_mol": -27.2}
{"reaction": "COC(=O)N1CCOC(S(C)(=O)=O)C1 + ClCl (chlorine) → COC(=O)N1CCOC(S(C)(=O)=O)C1Cl + Cl (hydrogen chloride)", "type": "chlorination of a saturated carbon", "delta_h_kcal_per_mol": -28.9}
{"reaction": "COC(=O)N1CCOC(S(C)(=O)=O)C1 + ClCl (chlorine) → COC(=O)N1CC(S(C)(=O)=O)OCC1Cl + Cl (hydrogen chloride)", "type": "chlorination of a saturated carbon", "delta_h_kcal_per_mol": -29.9}
{"reaction": "COC(=O)N1CCOC(S(C)(=O)=O)C1 + O (water) → CO (methanol) + CS(=O)(=O)C1CN(C(=O)O)CCO1", "type": "hydrolysis of the C(=O)-O bond", "delta_h_kcal_per_mol": 5.0}
{"reaction": "CC(CN)OO + [H][H] (hydrogen) → CC(O)CN + O (water)", "type": "reduction of the hydroperoxide with hydrogen", "delta_h_kcal_per_mol": -76.3}
{"reaction": "CC(CN)OO + ClCl (chlorine) → CC(OO)C(N)Cl + Cl (hydrogen chloride)", "type": "chlorination of a saturated carbon", "delta_h_kcal_per_mol": -32.3}
{"reaction": "CC(CN)OO + C (methane) → CC (ethane) + NCCOO", "type": "exchange of groups with methane", "delta_h_kcal_per_mol": 6.7}
{"reaction": "CC(CN)OO + ClCl (chlorine) → CC(Cl)(CN)OO + Cl (hydrogen chloride)", "type": "chlorination of a saturated carbon", "delta_h_kcal_per_mol": -33.9}
{"reaction": "Cc1cccc(S(=O)(=O)NCC(F)(F)F)c1 + O[N+](=O)[O-] (nitric acid) → Cc1cccc(S(=O)(=O)NCC(F)(F)F)c1[N+](=O)[O-] + O (water)", "type": "nitration of the aromatic ring with nitric acid", "delta_h_kcal_per_mol": -25.1}
{"reaction": "Cc1cccc(S(=O)(=O)NCC(F)(F)F)c1 + ClCl (chlorine) → O=S(=O)(NCC(F)(F)F)c1cccc(CCl)c1 + Cl (hydrogen chloride)", "type": "chlorination of a saturated carbon", "delta_h_kcal_per_mol": -26.3}
{"reaction": "Cc1cccc(S(=O)(=O)NCC(F)(F)F)c1 + ClCl (chlorine) → Cc1cc(Cl)cc(S(=O)(=O)NCC(F)(F)F)c1 + Cl (hydrogen chloride)", "type": "chlorination of the aromatic ring", "delta_h_kcal_per_mol": -28.6}
{"reaction": "Cc1cccc(S(=O)(=O)NCC(F)(F)F)c1 + ClCl (chlorine) → Cc1cccc(S(=O)(=O)NCC(F)(F)F)c1Cl + Cl (hydrogen chloride)", "type": "chlorination of the aromatic ring", "delta_h_kcal_per_mol": -27.8}
{"reaction": "N#Cc1cscc1CO + O[N+](=O)[O-] (nitric acid) → N#Cc1csc([N+](=O)[O-])c1CO + O (water)", "type": "nitration of the aromatic ring with nitric acid", "delta_h_kcal_per_mol": -24.1}
{"reaction": "N#Cc1cscc1CO + O[N+](=O)[O-] (nitric acid) → N#Cc1c(CO)csc1[N+](=O)[O-] + O (water)", "type": "nitration of the aromatic ring with nitric acid", "delta_h_kcal_per_mol": -21.6}
{"reaction": "N#Cc1cscc1CO + ClCl (chlorine) → N#Cc1cscc1C(O)Cl + Cl (hydrogen chloride)", "type": "chlorination of a saturated carbon", "delta_h_kcal_per_mol": -31.8}
{"reaction": "N#Cc1cscc1CO + O (water) → NC(=O)c1cscc1CO", "type": "addition of water to the C≡N bond", "delta_h_kcal_per_mol": -20.9}